**Electron affinities of radicals, calculated (gas phase, 298.15 K, ±0.5 kcal/mol)**

radical,anion,electron affinity (kcal/mol)
CS(=O)(=O)[C](N)NC(=O)c1ccccc1,CS(=O)(=O)[C-](N)NC(=O)c1ccccc1,37.5
CCC=C(O)[CH]S(C)=O,CCC=C(O)[CH-]S(C)=O,39.7
[CH2]S(=O)CC(O)=CCC,[CH2-]S(=O)CC(O)=CCC,52.7
CCC=C([O])CS(C)=O,CCC=C([O-])CS(C)=O,53.4
[CH2]S(=O)(=O)C(N)NC(=O)c1ccccc1,[CH2-]S(=O)(=O)C(N)NC(=O)c1ccccc1,61.3